## Deprotonation enthalpies, computed (gas phase, 298.15 K, machine-learned potential, ±0.5 kcal/mol)

### CCc1ccc(S(C)(=O)=O)nc1

ion formed: atom | deprotonation enthalpy (kcal/mol)
[CH2-]S(=O)(=O)c1ccc(CC)cn1: C | 364.9

### OC(O)([SiH3])CS

OC(O)([SiH3])C[S-]: S | 334.5
[O-]C(O)([SiH3])CS: O | 349.7

### O=C(O)CS

O=C(O)C[S-]: S | 331.8
O=C([O-])CS: O | 334.7
O=C(O)[CH-]S: C | 356.7

### CC(=O)NCNCS(C)(=O)=O

CC(=O)[N-]CNCS(C)(=O)=O: N | 348.9
[CH2-]S(=O)(=O)CNCNC(C)=O: C | 354.2
CC(=O)NCN[CH-]S(C)(=O)=O: C | 358.3
[CH2-]C(=O)NCNCS(C)(=O)=O: C | 363.3

### CN(C)N1CCOC(C#N)C1

CN(C)N1CCO[C-](C#N)C1: C | 371.7